**Computed isomers of C17H30F2O3S2 (gas phase, 298.15 K, ±0.015 eV)**

| isomer | relative enthalpy (eV) |
| --- | --- |
| CC[C@@H]1CCC[C@@H](S[C@H](CO)[C@@H]2CCC[C@@H]2S(=O)(=O)CC(F)F)C1 | 0.208 |
| CC[C@@H]1CCC[C@@H](S[C@@H](CO)[C@@H]2CCC[C@@H]2S(=O)(=O)CC(F)F)C1 | 0.145 |
| CC[C@@H]1CCC[C@@H](S[C@@H](CO)[C@H]2CCC[C@@H]2S(=O)(=O)CC(F)F)C1 | 0.000 |